## Calculated bond lengths and angles (gas phase, atoms numbered as in the SMILES, hydrogens last)

### CC(C)(C)[C@H]1OCC[C@H]1/C(=N/c1cn[nH]n1)[N+](=O)[O-]

bond	length (Å)
C1-C2	1.527
C2-C3	1.528
C2-C4	1.531
C2-C5	1.530
C5-O6	1.413
O6-C7	1.426
C7-C8	1.537
C8-C9	1.536
C9-C10	1.495
C10=N11	1.258
N11-C12	1.393
C12:C13	1.401
C13:N14	1.331
N14:N15	1.321
N15:N16	1.322
C10-N17	1.512
N17=O18	1.217
N17-O19	1.220
C9-C5	1.549
N16:C12	1.332

angle	value (degrees)
C1-C2-C3	110.6
C1-C2-C4	108.9
C1-C2-C5	108.9
C3-C2-C4	108.4
C3-C2-C5	113.2
C4-C2-C5	106.8
C2-C5-O6	110.1
C2-C5-C9	122.2
O6-C5-C9	104.2
C5-O6-C7	108.7
O6-C7-C8	106.7
C7-C8-C9	103.8
C8-C9-C10	110.6
C8-C9-C5	99.3

### CC(C)(C)[C@H]1OCC[C@@H]1/C(=N\c1cn[nH]n1)[N+](=O)[O-]

bond	length (Å)
C1-C2	1.528
C2-C3	1.526
C2-C4	1.528
C2-C5	1.530
C5-O6	1.417
O6-C7	1.419
C7-C8	1.526
C8-C9	1.552
C9-C10	1.492
C10=N11	1.261
N11-C12	1.388
C12:C13	1.404
C13:N14	1.329
N14:N15	1.323
N15:N16	1.320
C10-N17	1.496
N17=O18	1.224
N17-O19	1.214
C9-C5	1.549
N16:C12	1.340

angle	value (degrees)
C1-C2-C3	110.0
C1-C2-C4	109.3
C1-C2-C5	108.7
C3-C2-C4	109.2
C3-C2-C5	111.4
C4-C2-C5	108.0
C2-C5-O6	110.1
C2-C5-C9	115.8
O6-C5-C9	104.5
C5-O6-C7	106.1
O6-C7-C8	104.8
C7-C8-C9	102.7
C8-C9-C10	113.9
C8-C9-C5	104.0

### CS(=O)(=O)CC(=O)OCc1ccco1

bond	length (Å)
C1-S2	1.762
S2=O3	1.432
S2=O4	1.431
S2-C5	1.790
C5-C6	1.506
C6=O7	1.206
C6-O8	1.332
O8-C9	1.451
C9-C10	1.477
C10:C11	1.357
C11:C12	1.430
C12:C13	1.356
C13:O14	1.357
O14:C10	1.365

angle	value (degrees)
C1-S2-O3	108.6
C1-S2-O4	108.6
C1-S2-C5	104.1
O3-S2-O4	120.5
O3-S2-C5	107.4
O4-S2-C5	106.4
S2-C5-C6	111.2
C5-C6-O7	123.7
C5-C6-O8	111.3
O7-C6-O8	125.1
C6-O8-C9	114.9
O8-C9-C10	111.8
C9-C10-C11	133.3
C9-C10-O14	116.5